**Enthalpies of homolysis (calculated, isolated molecules, 298.15 K, from a machine-learned potential, ±2 kJ/mol)**

**NCc1cccc(OCCl)c1**

bond: radicals formed | enthalpy of homolysis (kJ/mol)
C-H: NCc1[c]ccc(OCCl)c1 + [H] (hydrogen atom) | 475.1
C-H: NCc1cc[c]c(OCCl)c1 + [H] (hydrogen atom) | 473.2
C-H: NCc1c[c]cc(OCCl)c1 + [H] (hydrogen atom) | 471.7
C-H: NCc1[c]c(OCCl)ccc1 + [H] (hydrogen atom) | 470.6
N-H: [NH]Cc1cccc(OCCl)c1 + [H] (hydrogen atom) | 418.7
C-O: NCc1c[c]ccc1 + [O]CCl | 418.7
C-H: NCc1cccc(O[CH]Cl)c1 + [H] (hydrogen atom) | 407.3
C-C: [CH2]N + ClCOc1c[c]ccc1 | 399.2
C-Cl: [CH2]Oc1cccc(CN)c1 + [Cl] (chlorine atom) | 344.9
C-H: N[CH]c1cccc(OCCl)c1 + [H] (hydrogen atom) | 333.5
C-N: [NH2] (amino radical) + [CH2]c1cccc(OCCl)c1 | 306.1
C-O: NCc1cccc([O])c1 + [CH2]Cl | 271.9

**CC(C)(C)CCc1cccc(C2CC2)c1**

C-H: CC(C)(C)CCc1[c]ccc(C2CC2)c1 + [H] (hydrogen atom) | 472.4
C-C: CC(C)(C)CCc1c[c]ccc1 + [CH]1CC1 | 470.1
C-H: CC(C)(C)CCc1cc[c]c(C2CC2)c1 + [H] (hydrogen atom) | 469.9
C-H: CC(C)(C)CCc1c[c]cc(C2CC2)c1 + [H] (hydrogen atom) | 469.9
C-H: CC(C)(C)CCc1[c]c(C2CC2)ccc1 + [H] (hydrogen atom) | 468.1
C-H: CC(C)(C)CCc1cccc(C2[CH]C2)c1 + [H] (hydrogen atom) | 452.2
C-H: [CH2]C(C)(C)CCc1cccc(C2CC2)c1 + [H] (hydrogen atom) | 429.2
C-C: [CH2]CC(C)(C)C + [c]1cccc(C2CC2)c1 | 427.5
C-H: CC(C)(C)[CH]Cc1cccc(C2CC2)c1 + [H] (hydrogen atom) | 416.2
C-H: CC(C)(C)CCc1cccc([C]2CC2)c1 + [H] (hydrogen atom) | 408.6
C-H: CC(C)(C)C[CH]c1cccc(C2CC2)c1 + [H] (hydrogen atom) | 370.0
C-C: [CH3] (methyl radical) + C[C](C)CCc1cccc(C2CC2)c1 | 364.1
C-C: C[C](C)C (tert-butyl radical) + [CH2]Cc1cccc(C2CC2)c1 | 362.0
C-C: [CH2]C(C)(C)C + [CH2]c1cccc(C2CC2)c1 | 322.9